Binding of pairs of molecules (computed, gas phase, best geometry found, against the relaxed molecules far apart, machine-learned potential, ±0.1 kcal/mol)

{"pair": "NC(N)=[NH2+] with CNC(C)=O", "binding_energy_kcal_per_mol": 29.4}

22
NC(N)=[NH2+] and CNC(C)=O, binding energy 29.4 kcal/mol
N 0.8962 0.2665 1.9622
C -0.2496 0.4362 2.6048
N -0.2613 0.6459 3.9221
N -1.3800 0.3969 1.9187
H 0.8638 0.1080 0.9582
H 1.7698 0.2880 2.4517
H -1.1233 0.7705 4.4177
H 0.5905 0.6716 4.4490
H -2.2642 0.5195 2.3733
H -1.3234 0.2309 0.9153
C 2.0907 -0.4309 -1.9738
N 0.7463 -0.4470 -2.5197
C -0.3307 -0.2650 -1.7595
C -1.6712 -0.3042 -2.4289
O -0.2279 -0.0678 -0.5364
H 2.2141 -1.2286 -1.2444
H 2.7956 -0.5794 -2.7842
H 2.2936 0.5259 -1.4979
H 0.6178 -0.6086 -3.5019
H -2.1646 0.6538 -2.2789
H -2.2753 -1.0737 -1.9537
H -1.6069 -0.5084 -3.4938